## Bonds broken and formed (calculated, gas phase, 298.15 K, bond dissociation enthalpies in kcal/mol, machine-learned potential, ±0.6 kcal/mol)

CC=Cc1cccc(C(F)(F)F)c1 + hydrogen sulfide (S) -> FC(F)(F)c1cccc(S)c1 + propene (C=CC)
Broken: C-C in CC=Cc1cccc(C(F)(F)F)c1 117.3, S-H in hydrogen sulfide (S) 90.9
Formed: C-S in FC(F)(F)c1cccc(S)c1 87.8, C-H in propene (C=CC) 111.2
ΔH = 208.2 - 199.0 = 9.2 kcal/mol

CC=Cc1cccc(CN)c1 + ammonia (N) -> NCc1cccc(N)c1 + propene (C=CC)
Broken: C-C in CC=Cc1cccc(CN)c1 116.4, N-H in ammonia (N) 107.2
Formed: C-N in NCc1cccc(N)c1 104.1, C-H in propene (C=CC) 111.2
ΔH = 223.6 - 215.3 = 8.3 kcal/mol

CCC=Cc1cccc(-c2ccccc2)c1 + water (O) -> Oc1cccc(-c2ccccc2)c1 + 1-butene (C=CCC)
Broken: C-C in CCC=Cc1cccc(-c2ccccc2)c1 117.0, O-H in water (O) 118.6
Formed: C-O in Oc1cccc(-c2ccccc2)c1 111.4, C-H in 1-butene (C=CCC) 111.4
ΔH = 235.6 - 222.8 = 12.8 kcal/mol

CCC=Cc1cccc(C(=O)O)c1 + chloromethane (CCl) -> methane (C) + CCC=Cc1cc(C(=O)O)ccc1Cl
Broken: H-C in CCC=Cc1cccc(C(=O)O)c1 112.1, C-Cl in chloromethane (CCl) 83.6
Formed: H-C in methane (C) 104.7, C-Cl in CCC=Cc1cc(C(=O)O)ccc1Cl 95.9
ΔH = 195.7 - 200.6 = -4.9 kcal/mol